Distorted molecules, computed positions (Å) and forces (eV/Å, ±0.009). Atoms in the order of the SMILES, hydrogens last

# C=CO[C@@H](F)/C=C\c1ccncc1

Energy above the relaxed shape: 0.497 eV

atom,x (Å),y (Å),z (Å),Fx (eV/Å),Fy (eV/Å),Fz (eV/Å)
C1,-0.410,-2.025,-2.837,-0.551,0.623,0.845
C2,-0.992,-2.375,-1.695,0.247,-1.693,-0.153
O3,-1.625,-1.588,-0.792,0.041,-0.393,0.348
C4,-1.492,-0.243,-0.956,-0.056,1.404,0.082
F5,-2.294,0.155,-2.018,0.151,0.046,-0.120
C6,-2.023,0.459,0.263,1.646,0.101,0.253
C7,-1.245,0.991,1.219,0.543,0.192,0.122
C8,0.240,0.956,1.290,0.681,-1.734,-0.862
C9,0.979,2.069,1.730,-3.703,0.613,0.322
C10,2.305,2.020,1.793,2.761,-1.641,-0.512
N11,3.047,0.933,1.402,-0.350,1.732,0.613
C12,2.365,-0.101,0.965,1.492,-1.902,-0.232
C13,1.007,-0.221,0.894,-1.148,4.806,1.475
H14,-0.436,-1.024,-3.193,0.039,0.575,-0.259
H15,0.070,-2.749,-3.423,0.472,-0.868,-0.559
H16,-1.021,-3.433,-1.367,0.021,0.874,-0.180
H17,-0.447,0.075,-1.203,-0.775,-0.447,0.129
H18,-3.061,0.613,0.340,-1.127,-0.084,-0.163
H19,-1.716,1.559,2.022,-0.013,-0.136,-0.209
H20,0.432,2.986,2.069,0.567,-0.940,-0.380
H21,2.848,2.838,2.181,0.635,0.684,0.228
H22,2.985,-0.986,0.710,-0.413,0.629,0.014
H23,0.517,-1.056,0.596,-1.161,-2.440,-0.804

# CO/C=C\C(=O)C[C@@H]1CO1

Energy above the relaxed shape: 0.258 eV

atom,x (Å),y (Å),z (Å),Fx (eV/Å),Fy (eV/Å),Fz (eV/Å)
C1,-3.088,-0.113,1.176,-1.034,2.533,-0.636
O2,-1.797,-0.268,0.662,0.517,-1.062,0.058
C3,-1.216,-1.449,1.033,-0.884,0.302,0.624
C4,0.029,-1.796,0.697,0.177,0.822,-0.459
C5,1.011,-1.046,-0.153,-2.158,-0.047,0.526
O6,2.081,-1.544,-0.357,1.338,-0.293,-0.313
C7,0.586,0.295,-0.734,1.372,-0.299,1.182
C8,1.707,0.874,-1.494,1.207,0.980,-1.096
C9,2.656,1.861,-0.937,-0.715,-0.541,0.598
O10,1.604,2.279,-1.798,-0.111,0.141,0.155
H11,-3.472,0.859,0.735,0.418,-1.160,0.548
H12,-3.785,-0.874,0.911,-0.240,-0.866,-0.495
H13,-3.119,-0.006,2.244,0.327,0.026,0.622
H14,-1.860,-2.080,1.698,0.751,0.484,-0.707
H15,0.396,-2.704,1.096,0.292,-0.799,0.213
H16,-0.283,0.199,-1.325,-1.033,-0.202,-0.632
H17,0.348,0.944,0.101,-0.218,0.160,0.111
H18,2.079,0.333,-2.361,-0.166,-0.198,0.263
H19,2.549,2.124,0.117,-0.100,0.077,-0.255
H20,3.655,1.955,-1.314,0.258,-0.060,-0.307

# CC(C)(C)[C@@H]1O[C@@H]1c1ccc(N)cc1

Energy above the relaxed shape: 0.634 eV

atom,x (Å),y (Å),z (Å),Fx (eV/Å),Fy (eV/Å),Fz (eV/Å)
C1,2.861,-0.609,-2.028,1.959,-1.434,0.842
C2,1.518,-0.195,-1.474,0.564,0.827,0.173
C3,0.670,0.304,-2.603,0.788,0.518,-2.694
C4,0.853,-1.344,-0.777,-0.955,-1.545,-1.388
C5,1.788,0.976,-0.548,-0.409,0.454,-0.594
O6,2.179,0.733,0.768,-0.112,-0.070,0.898
C7,0.931,1.444,0.564,0.847,0.465,-0.133
C8,-0.332,0.841,1.058,1.025,0.766,-0.469
C9,-0.302,-0.090,2.071,-0.149,-1.220,0.953
C10,-1.460,-0.696,2.546,-0.426,1.978,-1.642
C11,-2.699,-0.255,2.012,-0.064,-1.346,0.775
N12,-3.880,-0.922,2.437,0.122,0.959,-1.089
C13,-2.741,0.700,1.013,3.901,0.210,0.371
C14,-1.514,1.286,0.527,-2.160,-2.375,2.117
H15,3.427,0.187,-2.546,-0.558,-0.239,0.145
H16,2.751,-1.485,-2.711,0.095,0.683,0.382
H17,3.553,-0.955,-1.166,-1.073,0.455,-1.276
H18,-0.301,0.589,-2.287,-0.976,0.379,0.403
H19,0.530,-0.483,-3.399,0.208,0.614,0.830
H20,1.145,1.200,-3.162,-0.645,-1.289,1.003
H21,0.883,-2.232,-1.481,-0.157,0.884,0.638
H22,1.370,-1.669,0.099,0.242,0.068,0.703
H23,-0.213,-1.143,-0.567,0.606,-0.114,0.067
H24,2.383,1.769,-1.021,-0.176,-0.226,-0.031
H25,1.052,2.517,0.765,-0.169,-0.356,0.062
H26,0.648,-0.403,2.485,0.039,0.086,-0.150
H27,-1.440,-1.444,3.278,0.083,-0.886,0.945
H28,-4.700,-0.340,2.315,0.067,-0.263,0.147
H29,-3.847,-1.328,3.344,0.128,-0.092,0.519
H30,-3.615,0.976,0.582,-2.584,0.786,-1.086
H31,-1.542,2.000,-0.219,-0.060,1.325,-1.421

# CO[C@@H]1CC[C@H](C(C)=O)C1

Energy above the relaxed shape: 5.388 eV

atom,x (Å),y (Å),z (Å),Fx (eV/Å),Fy (eV/Å),Fz (eV/Å)
C1,1.290,-1.934,-1.728,-2.187,14.816,-2.778
O2,1.329,-1.039,-0.471,1.526,-3.250,-1.314
C3,1.515,0.329,-0.693,-1.610,-1.804,-4.540
C4,1.644,0.888,0.553,1.493,2.624,9.324
C5,0.210,0.682,1.222,2.526,2.184,5.877
C6,-0.774,0.875,0.203,-2.192,2.286,-2.607
C7,-1.839,-0.191,0.165,-0.626,-2.879,-5.207
C8,-2.531,-0.434,1.538,-3.084,-1.612,-4.103
O9,-2.033,-0.924,-1.038,0.526,3.980,7.482
C10,0.119,0.836,-1.068,-0.069,3.315,-3.533
H11,1.335,-2.775,-1.457,0.969,-11.793,3.967
H12,0.274,-1.674,-2.111,0.770,-0.665,-0.151
H13,2.032,-1.604,-2.484,-0.186,-0.346,0.741
H14,2.342,0.550,-1.408,-0.723,-0.117,0.187
H15,2.374,0.380,1.294,-0.818,0.271,-1.522
H16,1.961,1.988,0.791,-0.752,-1.659,-1.625
H17,0.129,-0.166,1.889,0.241,-1.126,-0.886
H18,0.053,1.429,2.162,0.570,-0.833,-2.269
H19,-1.318,1.994,0.450,1.165,-3.058,-1.242
H20,-1.808,-0.973,2.118,-0.238,-0.527,0.547
H21,-2.895,0.468,2.002,0.412,0.435,0.116
H22,-3.556,-1.013,1.163,2.776,0.846,1.619
H23,0.388,1.888,-1.472,-0.943,-1.010,0.859
H24,-0.369,0.392,-1.971,0.456,-0.079,1.056

# C=C[C@@H](F)O/C=C/c1ccccc1

Energy above the relaxed shape: 0.413 eV

atom,x (Å),y (Å),z (Å),Fx (eV/Å),Fy (eV/Å),Fz (eV/Å)
C1,-4.514,-1.621,-1.950,-1.378,-0.253,-0.574
C2,-3.818,-1.437,-0.865,0.941,0.746,1.814
C3,-2.395,-0.947,-0.846,0.382,-2.898,-0.290
F4,-1.994,-0.635,-2.116,0.172,0.253,-0.289
O5,-2.243,0.087,-0.006,-1.559,0.992,0.264
C6,-1.019,0.438,0.371,1.186,1.686,2.070
C7,0.160,0.055,-0.114,0.086,-0.874,-0.186
C8,1.463,0.445,0.451,-0.069,-0.034,-2.643
C9,1.653,0.866,1.741,-0.757,-0.051,0.773
C10,2.879,1.301,2.169,1.919,0.282,0.350
C11,4.013,1.323,1.322,-2.129,-0.925,-0.878
C12,3.808,0.850,0.010,-0.284,0.430,-0.507
C13,2.539,0.466,-0.482,0.747,0.328,3.132
H14,-5.554,-1.919,-1.897,0.171,-0.115,-0.005
H15,-4.106,-1.432,-2.907,0.348,0.139,-0.780
H16,-4.226,-1.599,0.132,0.007,-0.017,-0.248
H17,-1.727,-1.790,-0.492,-0.433,0.692,-0.467
H18,-1.080,1.165,1.237,0.094,-0.921,-1.197
H19,0.197,-0.634,-0.965,-0.028,0.387,0.214
H20,0.807,0.817,2.429,0.350,0.063,-0.086
H21,3.032,1.564,3.206,-0.179,0.165,0.061
H22,4.978,1.637,1.644,0.424,0.165,0.278
H23,4.622,0.858,-0.705,0.156,-0.050,0.133
H24,2.422,0.101,-1.463,-0.168,-0.191,-0.935

# CN(C)C(=O)CS(C)(=O)=O

Energy above the relaxed shape: 0.579 eV

atom,x (Å),y (Å),z (Å),Fx (eV/Å),Fy (eV/Å),Fz (eV/Å)
C1,-2.344,-1.369,-0.009,-1.818,2.940,3.783
N2,-1.382,-0.372,0.530,0.467,1.046,-2.988
C3,-0.964,-0.514,1.863,1.703,-0.273,1.654
C4,-0.702,0.377,-0.413,-2.119,-1.206,-1.984
O5,-1.026,0.280,-1.639,1.198,0.444,2.636
C6,0.364,1.367,0.010,-1.162,0.032,-0.812
S7,1.946,0.659,-0.060,1.210,-2.745,0.690
C8,2.209,0.317,-1.785,-0.304,0.030,-0.172
O9,2.893,1.644,0.377,-0.190,-0.049,-0.107
O10,1.893,-0.652,0.622,-0.050,2.085,-0.921
H11,-1.916,-2.296,-0.086,1.073,-2.312,-0.329
H12,-3.153,-1.362,0.817,1.064,-0.523,-1.331
H13,-2.813,-1.027,-0.886,-0.097,0.377,-1.088
H14,-0.260,0.288,2.209,-0.687,-0.765,-0.601
H15,-0.396,-1.468,1.965,-0.470,0.562,0.293
H16,-1.805,-0.472,2.545,-0.253,-0.261,0.065
H17,0.333,2.171,-0.729,0.043,0.025,0.269
H18,0.224,1.734,1.007,0.086,0.317,0.415
H19,1.410,-0.324,-2.197,0.269,0.532,0.352
H20,3.147,-0.228,-1.817,0.147,0.040,0.084
H21,2.305,1.269,-2.320,-0.110,-0.301,0.091

# N[C@@H](CBr)Oc1ccccc1

Energy above the relaxed shape: 2.557 eV

atom,x (Å),y (Å),z (Å),Fx (eV/Å),Fy (eV/Å),Fz (eV/Å)
N1,1.805,-1.243,-1.028,-0.012,0.798,-1.740
C2,1.645,-0.693,0.256,1.179,-1.374,2.677
C3,3.038,-0.417,0.946,-2.812,1.803,-1.235
Br4,4.031,0.844,-0.137,0.160,0.232,0.100
O5,0.917,0.476,0.399,-1.446,1.155,-0.130
C6,-0.479,0.379,0.220,4.611,7.660,0.223
C7,-1.073,1.730,0.110,-6.072,-8.973,-0.437
C8,-2.430,1.827,-0.116,0.854,-7.345,0.144
C9,-3.275,0.511,-0.276,7.755,0.958,1.090
C10,-2.523,-0.708,-0.218,-0.916,4.092,-0.089
C11,-1.076,-0.699,-0.039,-5.649,-7.013,-0.186
H12,2.233,-0.530,-1.656,-0.082,-0.703,0.776
H13,0.898,-1.394,-1.461,0.019,-0.252,0.202
H14,1.138,-1.429,0.945,0.669,0.151,-0.769
H15,2.814,0.025,1.902,0.295,0.185,0.217
H16,3.637,-1.246,0.994,1.175,-2.080,0.195
H17,-0.557,2.494,0.134,5.367,7.189,0.484
H18,-2.903,2.681,-0.245,-1.982,3.965,-0.442
H19,-4.263,0.617,-0.395,-3.445,-0.054,-0.458
H20,-3.111,-1.574,-0.293,-0.133,-1.369,-0.122
H21,-0.729,-1.733,0.157,0.466,0.978,-0.496